## Computed heats of reaction (gas phase, 298.15 K, from a machine-learned potential, ±0.03 eV)

{"reaction": "C=C(C)C1CCC(CF)CC1 + hydrogen, [H][H] -> CC(C)C1CCC(CF)CC1", "reaction_enthalpy_ev": -1.183, "delta_g_ev": -0.799}
{"reaction": "C=C(C)C1CCC(Oc2ccccc2)CC1 + chlorine, ClCl -> C=C(C)C1CCC(Oc2ccc(Cl)cc2)CC1 + hydrogen chloride, Cl", "reaction_enthalpy_ev": -1.265, "delta_g_ev": -1.234}
{"reaction": "isopropenylcyclohexane, C=C(C)C1CCCCC1 + hydrogen bromide, Br -> CC(C)(Br)C1CCCCC1", "reaction_enthalpy_ev": -0.803, "delta_g_ev": -0.309}
{"reaction": "C=CC1CCC(C(=O)O)CC1 + hydrogen chloride, Cl -> O=C(O)C1CCC(CCCl)CC1", "reaction_enthalpy_ev": -0.640, "delta_g_ev": -0.159}
{"reaction": "C=CC1CCC(CC)CC1 + bromine, BrBr -> CCC1CCC(C(Br)CBr)CC1", "reaction_enthalpy_ev": -1.300, "delta_g_ev": -0.784}
{"reaction": "C=CC1CCC(CO)CC1 + hydrogen bromide, Br -> CC(Br)C1CCC(CO)CC1", "reaction_enthalpy_ev": -0.831, "delta_g_ev": -0.342}
{"reaction": "C=CC1CCC(NC(C)=O)CC1 + methane, C -> ethylene, C=C + CC(=O)NC1CCC(C)CC1", "reaction_enthalpy_ev": 0.207, "delta_g_ev": 0.174}
{"reaction": "C=CCC1CCC(C=C)CC1 + hydrogen bromide, Br -> C=CC1CCC(CC(C)Br)CC1", "reaction_enthalpy_ev": -0.839, "delta_g_ev": -0.335}
{"reaction": "C=CCC1CCC(P(C)C)CC1 + 1,3-butadiene, C=CC=C -> CP(C)C1CCC(CC2CC=CCC2)CC1", "reaction_enthalpy_ev": -1.683, "delta_g_ev": -1.019}
{"reaction": "C=CCC1CCC(S)CC1 + hydrogen bromide, Br -> CC(Br)CC1CCC(S)CC1", "reaction_enthalpy_ev": -0.856, "delta_g_ev": -0.364}
{"reaction": "C=CCC1CCC(c2ccco2)CC1 + hydrogen chloride, Cl -> CC(Cl)CC1CCC(c2ccco2)CC1", "reaction_enthalpy_ev": -0.773, "delta_g_ev": -0.285}